Computed positions (Å), relaxed molecules. Atoms in the order of the SMILES, hydrogens last

# OCCCOC(=S)CO

atom x y z
O1 -2.606 0.586 -1.974
C2 -1.675 -0.422 -2.345
C3 -0.970 -0.879 -1.088
C4 -0.170 0.243 -0.472
O5 0.456 -0.290 0.710
C6 1.263 0.496 1.401
S7 1.658 2.039 1.049
C8 1.791 -0.250 2.603
O9 2.687 0.485 3.382
H10 -3.053 0.898 -2.761
H11 -2.182 -1.268 -2.812
H12 -0.946 -0.026 -3.060
H13 -1.710 -1.238 -0.372
H14 -0.306 -1.710 -1.330
H15 -0.796 1.086 -0.187
H16 0.609 0.604 -1.143
H17 2.266 -1.163 2.233
H18 0.923 -0.551 3.198
H19 2.761 1.358 2.970

Bonds of each atom but hydrogen, with their lengths:
O1: C2 1.421, H10 0.957
C2: O1 1.421, C3 1.512, H11 1.091, H12 1.095
C3: C2 1.512, C4 1.509, H13 1.090, H14 1.091
C4: C3 1.509, O5 1.440, H15 1.088, H16 1.090
O5: C4 1.440, C6 1.322
C6: O5 1.322, S7 1.631, C8 1.510
S7: C6 1.631
C8: C6 1.510, O9 1.396, H17 1.094, H18 1.095
O9: C8 1.396, H19 0.968

Double bond: C6=S7

# COc1ccc(-c2cccc(CB(O)O)c2)cc1

atom x y z
C1 -3.561 0.755 4.459
O2 -2.191 1.109 4.481
C3 -1.467 0.833 3.365
C4 -0.122 1.203 3.405
C5 0.697 0.962 2.319
C6 0.204 0.350 1.159
C7 1.084 0.094 0.000
C8 2.408 -0.313 0.180
C9 3.223 -0.553 -0.919
C10 2.730 -0.395 -2.209
C11 1.412 0.014 -2.419
C12 0.851 0.134 -3.806
B13 0.196 -1.204 -4.341
O14 -0.349 -1.204 -5.590
O15 0.146 -2.355 -3.612
C16 0.606 0.252 -1.304
C17 -1.140 -0.012 1.136
C18 -1.979 0.221 2.225
H19 -3.966 1.070 5.414
H20 -4.088 1.269 3.653
H21 -3.688 -0.322 4.346
H22 0.255 1.687 4.295
H23 1.732 1.275 2.357
H24 2.792 -0.461 1.180
H25 4.245 -0.873 -0.769
H26 3.372 -0.583 -3.061
H27 0.093 0.920 -3.846
H28 1.629 0.437 -4.511
H29 -0.719 -2.060 -5.816
H30 0.556 -2.254 -2.749
H31 -0.410 0.595 -1.454
H32 -1.543 -0.508 0.264
H33 -3.012 -0.087 2.169

Bonds of each atom but hydrogen, with their lengths:
C1: O2 1.415, H19 1.084, H20 1.092, H21 1.090
O2: C1 1.415, C3 1.359
C3: O2 1.359, C4 1.396, C18 1.392
C4: C3 1.396, C5 1.381, H22 1.081
C5: C4 1.381, C6 1.401, H23 1.082
C6: C5 1.401, C7 1.478, C17 1.392
C7: C6 1.478, C8 1.397, C16 1.398
C8: C7 1.397, C9 1.389, H24 1.081
C9: C8 1.389, C10 1.390, H25 1.081
C10: C9 1.390, C11 1.396, H26 1.083
C11: C10 1.396, C12 1.501, C16 1.396
C12: C11 1.501, B13 1.583, H27 1.093, H28 1.093
B13: C12 1.583, O14 1.363, O15 1.363
O14: B13 1.363, H29 0.960
O15: B13 1.363, H30 0.961
C16: C7 1.398, C11 1.396, H31 1.083
C17: C6 1.392, C18 1.394, H32 1.081
C18: C3 1.392, C17 1.394, H33 1.079

Aromatic bonds: C3:C4, C3:C18, C4:C5, C5:C6, C6:C17, C7:C8, C7:C16, C8:C9, C9:C10, C10:C11, C11:C16, C17:C18

# N#CCc1cc(Br)n[nH]1

atom x y z
N1 -1.398 1.465 2.694
C2 -0.481 1.020 2.149
C3 0.628 0.441 1.393
C4 0.177 -0.024 0.040
C5 0.879 -0.619 -0.984
C6 -0.093 -0.816 -1.982
Br7 0.180 -1.586 -3.657
N8 -1.292 -0.388 -1.627
N9 -1.099 0.090 -0.385
H10 1.040 -0.390 1.964
H11 1.411 1.193 1.295
H12 1.922 -0.875 -1.017
H13 -1.875 0.488 0.117

Bonds of each atom but hydrogen, with their lengths:
N1: C2 1.156
C2: N1 1.156, C3 1.462
C3: C2 1.462, C4 1.500, H10 1.089, H11 1.090
C4: C3 1.500, C5 1.377, N9 1.350
C5: C4 1.377, C6 1.407, H12 1.074
C6: C5 1.407, Br7 1.864, N8 1.322
Br7: C6 1.864
N8: C6 1.322, N9 1.345
N9: C4 1.350, N8 1.345, H13 1.006

Triple bond: N1#C2
Aromatic bonds: C4:C5, C4:N9, C5:C6, C6:N8, N8:N9